# Computed isomers (isolated molecules, 298.15 K)

## C17H23N3O2S (±1.4 kJ/mol)

isomer	relative enthalpy (kJ/mol)
CO[C@]1(C(C)(C)C)Cc2cnsc2N[C@]1(C)Oc1ccncc1	7
CO[C@]1(C(C)(C)C)Cc2cnsc2N[C@@]1(C)Oc1ccncc1	0

## C11H17N3O (±1 kJ/mol)

isomer	relative enthalpy (kJ/mol)
CC(C)(C)O/N=C\c1cc(CN)ccn1	8
CC(C)(C)O/N=C/c1cc(CN)ccn1	0

## C6H9F3N2O (±2 kJ/mol)

isomer	relative enthalpy (kJ/mol)
CN(C)/C=C/C=N\OC(F)(F)F	203
C=C[C@H](N)N/C=C\OC(F)(F)F	123
C=C[C@H](N/C=C\N)OC(F)(F)F	104
N#C[C@](N)(CCO)CC(F)(F)F	21
CN(/C=C/C(F)(F)F)CC(N)=O	0

## C12H14O2S (±1 kJ/mol)

isomer	relative enthalpy (kJ/mol)
C=C(CO/C=C/Oc1ccccc1)SC	4
C=C(CO/C=C\Oc1ccccc1)SC	0

## C16H23NO2S (±1.3 kJ/mol)

isomer	relative enthalpy (kJ/mol)
Oc1cccnc1CCC[C@H]1CCO[C@@H]2CSCC[C@H]12	30
Oc1cccnc1CCC[C@H]1CCO[C@H]2CSCC[C@@H]12	9
Oc1cccnc1CCC[C@H]1CCO[C@@H]2CSCC[C@@H]12	7
Oc1cccnc1CCC[C@H]1CCO[C@H]2CSCC[C@H]12	0

## C5H10N4 (±1.7 kJ/mol)

isomer	relative enthalpy (kJ/mol)
CC[C@H](C)n1ncnn1	90
CN(C)c1cc(N)[nH]n1	76
CC(C)(N)n1cncn1	0

## C9H14O3 (±0.9 kJ/mol)

isomer	relative enthalpy (kJ/mol)
CC(=O)[C@H]1C[C@H](CO)CCC1=O	0
CC(=O)[C@H]1C[C@@H](CO)CCC1=O	0

## C3H5F3O2 (±1.5 kJ/mol)

isomer	relative enthalpy (kJ/mol)
OOCCC(F)(F)F	231
OCCOC(F)(F)F	0